Electron affinities of radicals, computed (gas phase, 298.15 K, ±1.9 kJ/mol)

radical: anion; electron affinity (kJ/mol)
- O=C(O)[CH]C#CCS: O=C(O)[CH-]C#CCS; 221.5
- O=C(O)CC#CC[S]: O=C(O)CC#CC[S-]; 277.7
- COC(=O)c1nc([NH])cc(C#N)n1: COC(=O)c1nc([NH-])cc(C#N)n1; 343.9
- [O]C(=O)CC#CCS: O=C([O-])CC#CCS; 368.2